# Computed electron affinities of radicals (isolated molecules, 298.15 K, from a machine-learned potential, ±0.02 eV)

{"radical": "O=C(O)[C]1NC1c1ccco1", "anion": "O=C(O)[C-]1NC1c1ccco1", "electron_affinity_ev": 1.877}
{"radical": "[O]C(=O)C1NC1c1ccco1", "anion": "O=C([O-])C1NC1c1ccco1", "electron_affinity_ev": 3.939}